Enthalpies of isomers of C12H10ClNO2 (computed, gas phase, 298.15 K, ±0.3 kcal/mol)

isomer,enthalpy above the lowest of these (kcal/mol)
O=[N+]([O-])/C=C/C=C\C=C/c1ccc(Cl)cc1,4.2
O=[N+]([O-])/C=C/C=C/C=C\c1ccc(Cl)cc1,2.6
O=[N+]([O-])/C=C/C=C\C=C\c1ccc(Cl)cc1,1.5
O=[N+]([O-])/C=C/C=C/C=C/c1ccc(Cl)cc1,0.0